# Enthalpies of isomers (computed, gas phase, 298.15 K)

## C8H12O2 (±0.8 kJ/mol)

| isomer | relative enthalpy (kJ/mol) |
| --- | --- |
| CC(=O)O/C=C\C1CCC1 | 0 |
| CC(=O)O/C=C/C1CCC1 | 0 |

## C12H22N4O3S (±1.3 kJ/mol)

| isomer | relative enthalpy (kJ/mol) |
| --- | --- |
| CS(=O)(=O)[C@]12NCCC[C@@H]1C[C@H](C(=O)N[C@H]1CCN1)N2 | 37 |
| CS(=O)(=O)[C@]12NCCC[C@H]1C[C@H](C(=O)N[C@@H]1CCN1)N2 | 11 |
| CS(=O)(=O)[C@]12NCCC[C@H]1C[C@H](C(=O)N[C@H]1CCN1)N2 | 2 |
| CS(=O)(=O)[C@]12NCCC[C@H]1C[C@@H](C(=O)N[C@H]1CCN1)N2 | 0 |

## C9H10N2O2S (±3 kJ/mol)

| isomer | relative enthalpy (kJ/mol) |
| --- | --- |
| NNc1cc(O)c(CO)c2sccc12 | 60 |
| Cc1cc2c(nn1)[C@H](C(=O)O)SCC2 | 0 |
| CCc1ncc(S(C)(=O)=O)cc1C#N | 42 |

## C7H15NO3SSi (±1 kJ/mol)

| isomer | relative enthalpy (kJ/mol) |
| --- | --- |
| C[Si](C)(C)[C@H]1NC(=O)[C@H]1S(C)(=O)=O | 9 |
| C[Si](C)(C)[C@H]1NC(=O)[C@@H]1S(C)(=O)=O | 0 |

## C12H15NO2S (±1.1 kJ/mol)

| isomer | relative enthalpy (kJ/mol) |
| --- | --- |
| CS(=O)(=O)/C=C(\c1ccc(N)cc1)C1CC1 | 1 |
| CS(=O)(=O)/C=C(/c1ccc(N)cc1)C1CC1 | 0 |

## C7H18N2Si (±0.8 kJ/mol)

| isomer | relative enthalpy (kJ/mol) |
| --- | --- |
| C/N=C(/CCN)[Si](C)(C)C | 0 |
| C/N=C(\CCN)[Si](C)(C)C | 1 |